**Geometry, calculated (isolated molecules, Å, at the energy minimum)**

**O=S(=O)([C@@H]1CCSC1)[C@@H]1NCC[C@@H]2CCCN[C@@H]21, C12H22N2O2S2**

40
O=S(=O)([C@@H]1CCSC1)[C@@H]1NCC[C@@H]2CCCN[C@@H]21 C12H22N2O2S2
O -1.58 0.65 1.86
S -0.31 0.02 1.67
O 0.90 0.64 2.12
C -0.42 -1.59 2.44
C -0.68 -1.40 3.93
C -0.62 -2.79 4.54
S 0.70 -3.69 3.65
C 0.84 -2.43 2.33
C -0.14 -0.34 -0.09
N 1.21 -0.80 -0.34
C 1.41 -1.10 -1.76
C 1.02 0.04 -2.69
C -0.42 0.49 -2.42
C -0.84 1.68 -3.29
C -0.15 2.98 -2.85
C -0.35 3.21 -1.36
N 0.06 2.07 -0.53
C -0.61 0.85 -0.94
H -1.27 -2.09 1.98
H 0.12 -0.77 4.35
H -1.63 -0.91 4.12
H -1.56 -3.32 4.41
H -0.38 -2.76 5.60
H 1.72 -1.81 2.49
H 0.93 -2.93 1.37
H -0.83 -1.17 -0.28
H 1.87 -0.11 -0.01
H 2.45 -1.38 -1.89
H 0.81 -1.98 -1.99
H 1.71 0.87 -2.54
H 1.13 -0.27 -3.73
H -1.07 -0.35 -2.65
H -0.63 1.47 -4.34
H -1.92 1.82 -3.19
H 0.92 2.93 -3.07
H -0.55 3.82 -3.42
H -1.41 3.39 -1.15
H 0.20 4.09 -1.02
H 1.06 1.97 -0.57
H -1.68 1.00 -0.75

Rotational constants (GHz): 0.858, 0.195, 0.173

**O=S(=O)([C@@H]1CCSC1)[C@@H]1NCC[C@@H]2CCCN[C@H]21, C12H22N2O2S2**

40
O=S(=O)([C@@H]1CCSC1)[C@@H]1NCC[C@@H]2CCCN[C@H]21 C12H22N2O2S2
O 2.48 0.36 0.01
S 1.65 0.03 -1.11
O 2.10 0.38 -2.44
C 1.35 -1.73 -1.06
C 2.68 -2.47 -1.19
C 2.31 -3.94 -1.31
S 0.81 -4.01 -2.34
C 0.45 -2.22 -2.19
C 0.02 0.84 -0.93
N 0.14 2.24 -1.27
C 0.59 3.07 -0.16
C -0.54 3.14 0.88
C -1.39 1.86 0.89
C -2.02 1.61 2.25
C -2.77 0.29 2.29
C -1.86 -0.85 1.85
N -1.26 -0.62 0.53
C -0.54 0.65 0.48
H 0.89 -1.92 -0.09
H 3.18 -2.14 -2.10
H 3.33 -2.28 -0.34
H 3.09 -4.52 -1.79
H 2.09 -4.37 -0.33
H 0.69 -1.72 -3.12
H -0.60 -2.09 -1.95
H -0.61 0.34 -1.66
H 0.73 2.34 -2.09
H 0.80 4.06 -0.55
H 1.50 2.70 0.30
H -0.11 3.30 1.87
H -1.19 4.00 0.68
H -2.18 1.96 0.14
H -1.22 1.59 3.00
H -2.67 2.44 2.52
H -3.15 0.09 3.30
H -3.64 0.33 1.62
H -1.04 -0.97 2.56
H -2.40 -1.80 1.81
H -2.01 -0.58 -0.15
H 0.29 0.58 1.19

Rotational constants (GHz): 0.578, 0.244, 0.194

**O=S(=O)([C@@H]1CN[C@H]2CCC[C@@H]2C1)[C@H]1[C@@H]2CCCC[C@H]2CC[C@H]1Br, C18H30BrNO2S**

53
O=S(=O)([C@@H]1CN[C@H]2CCC[C@@H]2C1)[C@H]1[C@@H]2CCCC[C@H]2CC[C@H]1Br C18H30BrNO2S
O -1.16 -1.30 -2.19
S 0.21 -0.88 -2.06
O 1.13 -1.17 -3.14
C 0.89 -1.65 -0.60
C 0.94 -3.17 -0.88
N 1.49 -3.94 0.23
C 0.79 -3.62 1.46
C 1.33 -4.25 2.73
C 0.72 -3.39 3.87
C 0.12 -2.13 3.18
C 0.77 -2.13 1.80
C 0.12 -1.34 0.68
C 0.21 0.93 -1.95
C -0.64 1.66 -0.89
C -2.06 1.11 -0.72
C -2.84 1.91 0.31
C -2.90 3.39 -0.06
C -1.50 3.94 -0.25
C -0.70 3.15 -1.28
C 0.68 3.77 -1.47
C 1.53 2.99 -2.46
C 1.61 1.52 -2.10
Br 2.67 1.33 -0.45
H 1.91 -1.26 -0.53
H 1.53 -3.36 -1.77
H -0.07 -3.53 -1.07
H 2.48 -3.72 0.34
H -0.25 -3.94 1.32
H 2.42 -4.17 2.74
H 1.09 -5.31 2.82
H 1.48 -3.11 4.59
H -0.05 -3.94 4.41
H 0.30 -1.22 3.74
H -0.96 -2.24 3.07
H 1.81 -1.81 1.91
H -0.92 -1.65 0.57
H 0.13 -0.27 0.90
H -0.28 1.10 -2.92
H -0.12 1.60 0.07
H -2.57 1.16 -1.69
H -2.04 0.06 -0.45
H -3.84 1.50 0.42
H -2.35 1.81 1.29
H -3.43 3.95 0.71
H -3.47 3.50 -0.98
H -1.54 4.99 -0.56
H -0.96 3.91 0.70
H -1.24 3.21 -2.24
H 0.57 4.80 -1.81
H 1.19 3.80 -0.50
H 1.08 3.04 -3.46
H 2.53 3.40 -2.54
H 2.17 0.95 -2.83

Rotational constants (GHz): 0.281, 0.144, 0.132

**O=S(=O)([C@@H]1CNc2[nH]nnc2C1)[C@@H]1CCNO1, C8H13N5O3S**

30
O=S(=O)([C@@H]1CNc2[nH]nnc2C1)[C@@H]1CCNO1 C8H13N5O3S
O 1.55 1.40 1.54
S 0.87 1.01 0.34
O 0.20 2.01 -0.47
C -0.32 -0.25 0.76
C -1.25 -0.56 -0.41
N -2.08 -1.73 -0.06
C -2.66 -1.57 1.19
N -3.66 -2.26 1.75
N -3.86 -1.85 3.04
N -2.99 -0.92 3.28
C -2.23 -0.71 2.17
C -1.09 0.23 2.01
C 2.09 0.21 -0.72
C 3.17 1.23 -1.11
C 2.97 1.33 -2.63
N 1.61 0.84 -2.88
O 1.49 -0.23 -1.93
H 0.27 -1.14 1.01
H -1.86 0.33 -0.60
H -0.69 -0.81 -1.30
H -2.74 -1.95 -0.79
H -4.22 -3.00 1.38
H -1.43 1.25 1.86
H -0.43 0.22 2.88
H 2.46 -0.67 -0.18
H 3.00 2.18 -0.61
H 4.16 0.87 -0.84
H 3.05 2.34 -3.00
H 3.67 0.68 -3.16
H 0.96 1.54 -2.54

Rotational constants (GHz): 1.225, 0.236, 0.211

**O=S(=O)([C@@H]1CS1)[C@@H]1c2nncnc2[C@@H]2CCCC[C@H]12, C12H15N3O2S2**

34
O=S(=O)([C@@H]1CS1)[C@@H]1c2nncnc2[C@@H]2CCCC[C@H]12 C12H15N3O2S2
O 0.16 3.23 0.14
S -0.88 2.26 -0.07
O -1.77 1.91 0.99
C -1.85 2.73 -1.48
C -1.21 3.62 -2.49
S -2.45 4.42 -1.44
C -0.06 0.79 -0.68
C -0.94 -0.42 -0.89
N -2.18 -0.44 -1.31
N -2.76 -1.65 -1.41
C -2.04 -2.72 -1.11
N -0.74 -2.77 -0.72
C -0.20 -1.58 -0.62
C 1.22 -1.22 -0.28
C 1.96 -2.19 0.63
C 1.50 -2.09 2.08
C 1.57 -0.65 2.56
C 0.66 0.24 1.72
C 1.06 0.23 0.24
H -2.53 1.95 -1.77
H -0.20 3.94 -2.30
H -1.49 3.46 -3.52
H 0.38 1.10 -1.64
H -2.56 -3.66 -1.19
H 1.75 -1.18 -1.24
H 1.83 -3.20 0.24
H 3.03 -1.96 0.58
H 2.11 -2.75 2.70
H 0.46 -2.45 2.16
H 2.61 -0.30 2.49
H 1.28 -0.58 3.61
H 0.67 1.26 2.09
H -0.37 -0.12 1.83
H 1.98 0.80 0.11

Rotational constants (GHz): 0.579, 0.245, 0.194

**O=S(=O)([C@@H]1CS1)[C@@H]1c2nncnc2[C@H]2CCCC[C@@H]21, C12H15N3O2S2**

34
O=S(=O)([C@@H]1CS1)[C@@H]1c2nncnc2[C@H]2CCCC[C@@H]21 C12H15N3O2S2
O -2.66 0.82 -1.13
S -1.31 0.62 -1.58
O -0.90 -0.65 -2.11
C -0.91 1.88 -2.76
C -1.69 3.14 -2.70
S -2.09 2.05 -4.09
C -0.22 1.02 -0.20
C 1.23 0.91 -0.59
N 1.92 1.80 -1.26
N 3.22 1.52 -1.47
C 3.71 0.39 -0.99
N 3.06 -0.57 -0.31
C 1.79 -0.29 -0.11
C 0.74 -1.11 0.57
C 1.09 -1.96 1.77
C -0.20 -2.61 2.28
C -1.30 -1.58 2.56
C -1.60 -0.68 1.36
C -0.30 -0.03 0.94
H 0.14 1.91 -3.00
H -2.47 3.21 -1.95
H -1.16 4.05 -2.94
H -0.51 2.02 0.11
H 4.76 0.23 -1.18
H 0.30 -1.75 -0.21
H 1.83 -2.72 1.51
H 1.53 -1.33 2.55
H 0.00 -3.19 3.18
H -0.56 -3.31 1.52
H -1.00 -0.96 3.41
H -2.21 -2.10 2.87
H -2.01 -1.27 0.54
H -2.35 0.07 1.62
H 0.11 0.50 1.81

Rotational constants (GHz): 0.485, 0.277, 0.195